## Enthalpies of homolysis, calculated (gas phase, 298.15 K, machine-learned potential, ±0.6 kcal/mol)

### CC(C)(C)C1CCC(=O)C(C(=O)O)C1

| bond | radicals formed | enthalpy of homolysis (kcal/mol) |
| --- | --- | --- |
| C-C | CC(C)(C)C1C[CH]C(=O)CC1 + O=[C]O | 82.4 |
| C-C | C[C](C)C + O=C(O)C1C[CH]CCC1=O | 84.0 |
| C-H | CC(C)(C)C1CCC(=O)[C](C(=O)O)C1 + [H] | 85.4 |
| C-C | [CH3] + C[C](C)C1CCC(=O)C(C(=O)O)C1 | 85.9 |
| C-H | CC(C)(C)C1C[CH]C(=O)C(C(=O)O)C1 + [H] | 89.6 |
| C-H | CC(C)(C)[C]1CCC(=O)C(C(=O)O)C1 + [H] | 97.0 |
| C-H | CC(C)(C)C1[CH]CC(=O)C(C(=O)O)C1 + [H] | 97.8 |
| C-H | CC(C)(C)C1[CH]C(C(=O)O)C(=O)CC1 + [H] | 98.6 |
| C-H | [CH2]C(C)(C)C1CCC(=O)C(C(=O)O)C1 + [H] | 101.8 |
| C-O | CC(C)(C)C1CCC(=O)C([C]=O)C1 + [OH] | 110.4 |
| O-H | CC(C)(C)C1CCC(=O)C(C([O])=O)C1 + [H] | 110.6 |

### CC(C)(C)C1CCC(=O)C(C(F)(F)F)C1

| bond | radicals formed | enthalpy of homolysis (kcal/mol) |
| --- | --- | --- |
| C-C | C[C](C)C + O=C1CC[CH]CC1C(F)(F)F | 83.9 |
| C-C | [CH3] + C[C](C)C1CCC(=O)C(C(F)(F)F)C1 | 85.8 |
| C-C | CC(C)(C)C1C[CH]C(=O)CC1 + F[C](F)F | 88.4 |
| C-H | CC(C)(C)C1C[CH]C(=O)C(C(F)(F)F)C1 + [H] | 91.2 |
| C-H | CC(C)(C)C1CCC(=O)[C](C(F)(F)F)C1 + [H] | 93.3 |
| C-H | CC(C)(C)[C]1CCC(=O)C(C(F)(F)F)C1 + [H] | 97.8 |
| C-H | CC(C)(C)C1[CH]CC(=O)C(C(F)(F)F)C1 + [H] | 98.4 |
| C-H | CC(C)(C)C1[CH]C(C(F)(F)F)C(=O)CC1 + [H] | 98.7 |
| C-H | [CH2]C(C)(C)C1CCC(=O)C(C(F)(F)F)C1 + [H] | 101.7 |
| C-F | CC(C)(C)C1CCC(=O)C([C](F)F)C1 + [F] | 126.6 |